Tautomeric equilibria (computed, gas phase, 298.15 K, ±3 kJ/mol):

tautomer A,tautomer B,ΔH (A to B) (kJ/mol),ΔG (A to B) (kJ/mol),B at equilibrium (%)
O=C(O)COC(=O)c1cccc(O)c1,O=C1C=CC=C(C(=O)OC=C(O)O)C1,179,177,<1
O=C(O)COC(=O)c1cccc(O)c1,O=C(O)COC(=O)C1=CC=CC(=O)C1,76,72,<1
O=C(O)COC(=O)c1cccc(O)c1,O=C(OC=C(O)O)c1cccc(O)c1,102,103,<1
C#CC(Cc1ccc(OC)cc1)N=O,C#CC(Cc1ccc(OC)cc1)=NO,-77,-75,>99